Computed effects of one substituent (isolated molecules, 298.15 K, ±2 kJ/mol):

Bond dissociation enthalpy

substituent	molecule	product	bond dissociation enthalpy (kJ/mol)
trimethylsilyl	C[Si](C)(C)BC[Si](C)(C)C	C[Si](C)(C)B[CH][Si](C)(C)C + [H]	393
isopropyl	CC(C)BC[Si](C)(C)C	CC(C)B[CH][Si](C)(C)C + [H]	410
hydroxymethyl	C[Si](C)(C)CBCO	C[Si](C)(C)[CH]BCO + [H]	415
H	BC[Si](C)(C)C	B[CH][Si](C)(C)C + [H]	405
aminomethyl	C[Si](C)(C)CBCN	C[Si](C)(C)[CH]BCN + [H]	408
carboxy	C[Si](C)(C)CBC(=O)O	C[Si](C)(C)[CH]BC(=O)O + [H]	406

Proton affinity

substituent	molecule	product	proton affinity (kJ/mol)
acetamido	CC(=O)Nc1cc(Br)no1	CC(=O)Nc1cc(Br)[nH+]o1	870
phenyl	Brc1cc(-c2ccccc2)on1	Brc1cc(-c2ccccc2)o[nH+]1	872
nitro	O=[N+]([O-])c1cc(Br)no1	O=[N+]([O-])c1cc(Br)[nH+]o1	776
methylthio	CSc1cc(Br)no1	CSc1cc(Br)[nH+]o1	866
fluoro	Fc1cc(Br)no1	Fc1cc(Br)[nH+]o1	813
amino	Nc1cc(Br)no1	Nc1cc(Br)[nH+]o1	884
ethyl	CCc1cc(Br)no1	CCc1cc(Br)[nH+]o1	863
cyclopropyl	Brc1cc(C2CC2)on1	Brc1cc(C2CC2)o[nH+]1	871
carbamoyl	NC(=O)c1cc(Br)no1	NC(=O)c1cc(Br)[nH+]o1	822
vinyl	C=Cc1cc(Br)no1	C=Cc1cc(Br)[nH+]o1	857
isopropyl	CC(C)c1cc(Br)no1	CC(C)c1cc(Br)[nH+]o1	867
hydroxy	Oc1cc(Br)no1	Oc1cc(Br)[nH+]o1	847

substituent	molecule	product	proton affinity (kJ/mol)
carboxy	O=C(O)C(O)C(=O)OCCl	O=C(O)C([OH2+])C(=O)OCCl	786
methoxy	COC(O)C(=O)OCCl	COC([OH2+])C(=O)OCCl	779
benzyl	O=C(OCCl)C(O)Cc1ccccc1	O=C(OCCl)C([OH2+])Cc1ccccc1	823
phenyl	O=C(OCCl)C(O)c1ccccc1	O=C(OCCl)C([OH2+])c1ccccc1	812
ethynyl	C#CC(O)C(=O)OCCl	C#CC([OH2+])C(=O)OCCl	778
methoxycarbonyl	COC(=O)C(O)C(=O)OCCl	COC(=O)C([OH2+])C(=O)OCCl	806
nitro	O=C(OCCl)C(O)[N+](=O)[O-]	O=C(OCCl)C([OH2+])[N+](=O)[O-]	721
vinyl	C=CC(O)C(=O)OCCl	C=CC([OH2+])C(=O)OCCl	795
cyclopropyl	O=C(OCCl)C(O)C1CC1	O=C(OCCl)C([OH2+])C1CC1	805
hydroxy	O=C(OCCl)C(O)O	O=C(OCCl)C(O)[OH2+]	771
hydroxymethyl	O=C(OCCl)C(O)CO	O=C(OCCl)C([OH2+])CO	800
methylsulfonyl	CS(=O)(=O)C(O)C(=O)OCCl	CS(=O)(=O)C([OH2+])C(=O)OCCl	764